Heats of reaction (computed, gas phase, 298.15 K, ±0.04 eV)

reaction                                                                             type                                                            heat of reaction (eV)  ΔG (eV)
O=c1ccn([N+](=O)[O-])cc1[N+](=O)[O-] + O = O=c1ccn([N+](=O)[O-])cc1 + O[N+](=O)[O-]  reverse of the nitration of the aromatic ring with nitric acid  0.880                  0.846
CNC(=O)c1cccc(S(=O)(=O)NCO)c1 + O = O=C(O)c1cccc(S(=O)(=O)NCO)c1 + CN                reverse of the condensation of the acid with methylamine        0.257                  0.225